Enthalpies of isomers, computed (isolated molecules, 298.15 K)

**C15H13FO2 (±3 kJ/mol)**

| isomer | enthalpy above the lowest of these (kJ/mol) |
| --- | --- |
| O=C(O)C[C@H](c1ccccc1)c1ccc(F)cc1 | 0.0 |
| CC(=O)O[C@H](c1ccccc1)c1ccc(F)cc1 | 29.2 |
| O=C(OCCc1ccccc1)c1cccc(F)c1 | 30.9 |
| COC(=O)[C@H](c1ccccc1)c1ccc(F)cc1 | 51.1 |

**C7H13FO (±0.8 kJ/mol)**

| isomer | enthalpy above the lowest of these (kJ/mol) |
| --- | --- |
| OCC[C@H]1CC[C@@H](F)C1 | 0.0 |
| OCC[C@H]1CC[C@H](F)C1 | 0.8 |

**C8H12NPS (±2 kJ/mol)**

| isomer | enthalpy above the lowest of these (kJ/mol) |
| --- | --- |
| Cc1cnc(P(C)C)cc1S | 0.0 |
| CSc1ccnc(P(C)C)c1 | 19.4 |
| CSC[P@H]c1ccc(N)cc1 | 30.1 |
| CSC[P@](C)c1ccccn1 | 35.9 |
| CP(C)CC(=N)c1cccs1 | 37.0 |

**C7H14S (±0.8 kJ/mol)**

| isomer | enthalpy above the lowest of these (kJ/mol) |
| --- | --- |
| C[C@H]1CCC[C@@H](S)C1 | 0.0 |
| C[C@H]1CCC[C@H](S)C1 | 5.2 |

**C8H6BrFN2O5S (±1.2 kJ/mol)**

| isomer | enthalpy above the lowest of these (kJ/mol) |
| --- | --- |
| O=C(O)O/N=C/c1cc(Br)nc(S(=O)(=O)CF)c1 | 0.0 |
| O=C(O)O/N=C\c1cc(Br)nc(S(=O)(=O)CF)c1 | 6.8 |

**C12H21N7O2 (±1.3 kJ/mol)**

| isomer | enthalpy above the lowest of these (kJ/mol) |
| --- | --- |
| NCN[C@H]1CC[C@H]2CNCC[C@]2(C(=O)c2nn[nH]n2)OC1 | 0.0 |
| NCN[C@H]1CC[C@@H]2CNCC[C@]2(C(=O)c2nn[nH]n2)OC1 | 0.2 |
| NCN[C@H]1CC[C@H]2CNCC[C@@]2(C(=O)c2nn[nH]n2)OC1 | 4.9 |
| NCN[C@H]1CC[C@@H]2CNCC[C@@]2(C(=O)c2nn[nH]n2)OC1 | 5.3 |

**C8H7NO3 (±0.9 kJ/mol)**

| isomer | enthalpy above the lowest of these (kJ/mol) |
| --- | --- |
| O=C[C@H]1NC(=O)[C@H]1c1ccco1 | 0.0 |
| O=C[C@H]1NC(=O)[C@@H]1c1ccco1 | 0.9 |

**C8H13F3O (±0.9 kJ/mol)**

| isomer | enthalpy above the lowest of these (kJ/mol) |
| --- | --- |
| O[C@H]1CCCCC[C@@H]1C(F)(F)F | 0.0 |
| O[C@H]1CCCCC[C@H]1C(F)(F)F | 0.5 |